## Electron affinities of radicals (calculated, isolated molecules, 298.15 K, ±2 kJ/mol)

| radical | anion | electron affinity (kJ/mol) |
| --- | --- | --- |
| C=CC(OC(=O)[CH]P(C)C)c1ccccc1 | C=CC(OC(=O)[CH-]P(C)C)c1ccccc1 | 204 |
| [CH2]C(=O)OC1CC(Br)CO1 | [CH2-]C(=O)OC1CC(Br)CO1 | 207 |